Calculated proton affinities of CP(C)C1C=CCCC1CF (gas phase, 298.15 K, ±2 kJ/mol):

ion formed: atom; proton affinity (kJ/mol)
C[PH+](C)C1C=CCCC1CF: P; 981.0